Calculated geometry (isolated molecules, Å, at the energy minimum)

53
C20H30N2O
H -3.86 1.10 0.82
H -1.92 3.34 1.58
N 1.71 -2.02 2.43
C -1.07 2.37 -0.95
C -0.23 -1.99 -0.85
H 3.38 2.16 -1.62
H 0.79 -5.32 2.29
H -0.78 -2.07 1.22
H 2.14 -1.98 0.43
C 0.62 0.42 -0.33
H 3.38 -0.53 -0.57
H 2.09 -3.65 3.65
H 1.31 0.91 -2.29
H 0.39 0.10 1.78
O 0.15 2.34 1.05
H -3.44 1.58 2.47
H 1.89 2.91 -1.06
C 1.31 -1.66 1.07
C -1.50 2.92 -3.14
H 3.52 -0.09 -2.26
H 1.02 -4.24 0.08
C 0.61 -4.25 2.19
H 0.61 -2.31 -1.48
C -0.46 -0.49 -0.97
H -0.60 -0.20 -2.01
C -2.71 3.51 -2.80
C -2.26 2.94 -0.49
C 0.23 -3.90 0.75
H -1.42 -0.28 -0.48
C -3.09 3.50 -1.46
C 2.52 2.03 -0.96
N -0.70 2.34 -2.24
H -3.34 3.95 -3.55
C -3.08 1.53 1.44
C 2.81 -0.37 -1.49
H 2.37 -1.32 -1.78
C 1.84 -3.46 2.61
C -0.07 1.76 0.01
H -4.03 3.95 -1.16
H -2.22 0.86 1.42
C 1.12 -0.15 1.01
C 0.06 -2.40 0.59
H 1.01 -1.66 3.08
H -0.22 -4.00 2.85
H 2.04 0.34 1.31
H -1.16 2.90 -4.16
H -0.69 -4.42 0.45
C 1.78 0.75 -1.33
C -2.70 2.93 0.95
H 2.70 -3.78 2.01
H -1.11 -2.51 -1.22
H -3.57 3.59 1.04
H 2.89 2.00 0.07
SMILES: CCc1cccnc1C(=O)[C@]1(C(C)C)CC[C@H]2CCCN[C@@H]2C1

53
C20H30N2O
H 0.19 3.03 0.58
H -2.71 3.76 -1.02
H -1.24 -3.65 -1.84
N -1.85 0.35 1.74
H 3.29 1.46 2.00
C -2.98 2.12 -2.40
C 2.15 -2.19 -0.56
H 0.75 -2.77 -2.98
C 1.09 2.83 1.16
O -0.35 0.72 -1.35
H 0.27 1.30 2.41
H 3.02 -2.24 0.11
H -0.48 -1.59 -1.03
C -2.99 0.56 2.38
C -2.51 1.96 0.07
H -0.05 -1.13 1.90
C 2.14 0.33 -0.35
N -0.35 -2.40 -0.44
C 2.39 1.27 2.58
H -2.56 1.14 -2.59
C 2.20 -0.86 -1.30
C 2.19 -3.40 -1.50
H 1.39 -0.80 -2.02
C 0.88 -3.58 -2.26
C -0.34 0.67 -0.13
H -3.14 -0.01 3.29
H 0.91 -4.51 -2.83
C 0.85 -1.08 1.29
H -4.39 2.92 0.43
H 2.37 -4.30 -0.90
H 3.03 -3.31 -2.19
H 0.96 -3.16 0.94
H -4.86 1.62 2.51
C -2.29 2.76 -1.19
H 1.71 -1.18 1.94
H 2.13 1.25 -0.93
H -2.84 2.74 -3.28
C 1.12 1.41 1.74
C -1.62 1.01 0.60
H -0.24 -4.46 -0.65
C 0.95 0.32 0.63
C -0.30 -3.58 -1.30
C -3.68 2.18 0.79
H 3.05 0.33 0.25
H 1.13 3.56 1.96
C -3.95 1.47 1.95
H 3.13 -0.81 -1.87
H 1.95 3.01 0.51
H 2.48 0.29 3.05
C 0.89 -2.26 0.32
H -1.23 2.88 -1.40
H 2.37 2.01 3.38
H -4.05 2.02 -2.22
SMILES: CCc1cccnc1C(=O)[C@]1(C(C)C)CC[C@@H]2CCCN[C@@H]2C1

22
C6H12N2SSi
H -0.22 -1.20 0.79
H -0.56 3.26 -0.11
C 1.21 -2.74 1.60
C 0.41 -3.45 2.16
H -2.42 0.48 1.04
H 0.78 1.00 -2.59
Si -0.49 0.84 -0.48
C -2.26 0.49 -0.04
H -0.28 -4.09 2.65
H -0.89 1.56 -2.79
S 2.81 0.17 -0.45
C 1.66 -0.77 0.29
C 0.06 2.45 0.27
H -0.05 2.43 1.35
N 2.06 -1.91 0.97
N 0.34 -0.52 0.29
H -2.92 1.26 -0.46
C -0.26 0.80 -2.32
H 1.10 2.67 0.03
H 3.05 -2.09 0.96
H -2.59 -0.47 -0.44
H -0.54 -0.17 -2.73
SMILES: C#CNC(=S)N[Si](C)(C)C

29
C10H15N3Si
H 1.69 3.16 1.14
C -3.50 0.75 -1.95
H 0.53 2.63 -0.09
N -1.42 0.20 -0.86
H -1.34 -3.01 -3.02
H -1.12 1.17 2.08
H -4.42 0.20 -1.78
H 0.03 1.73 3.30
C -0.38 -0.67 -0.72
C 1.44 2.35 0.45
H 1.35 -3.43 -1.40
C -0.28 -1.88 -1.48
H 2.63 -0.74 2.73
C 2.77 0.19 2.18
C 0.89 -2.51 -1.09
H 3.58 0.05 1.45
C -0.19 0.93 2.59
H -3.52 1.09 -2.99
C 0.72 -0.58 0.13
H -0.34 0.01 3.16
H 2.25 2.28 -0.28
C -2.33 -0.15 -1.74
C -1.33 -2.12 -2.40
N 1.46 -1.72 -0.15
H -3.45 1.60 -1.29
H 2.32 -1.93 0.32
H 3.10 0.94 2.89
Si 1.18 0.74 1.35
N -2.32 -1.29 -2.53
SMILES: Cc1ncc2c[nH]c([Si](C)(C)C)c2n1

27
C13H13N
C 1.54 2.90 -0.44
N -0.87 -1.64 -0.14
H -2.64 -4.86 -1.91
C 0.30 1.61 1.19
C -0.39 -0.73 0.76
C 2.24 4.17 -0.85
H -2.48 -4.57 0.49
C 0.93 2.79 0.80
C 0.27 0.50 0.35
H -0.91 -1.49 -1.13
H 0.92 -0.24 -1.57
C -1.44 -2.71 0.51
H -1.62 -3.15 2.64
H -0.19 1.56 2.15
H 2.30 4.26 -1.93
H -1.76 -3.27 -2.20
C -1.30 -2.48 1.86
C -0.63 -1.24 2.03
C 1.51 1.80 -1.29
H 1.98 1.86 -2.26
C -2.16 -3.99 -1.50
H 3.25 4.20 -0.45
C -2.06 -3.82 -0.17
C 0.89 0.61 -0.90
H 0.93 3.64 1.48
H 1.71 5.04 -0.47
H -0.34 -0.78 2.95
SMILES: C=Cc1ccc(-c2ccc(C)cc2)[nH]1

20
C8H7NO4
C 0.47 0.84 0.42
H 1.19 -1.49 1.96
C 0.73 2.17 0.51
H -0.84 0.46 2.02
C 1.61 2.48 -0.57
C -0.39 -0.07 1.19
O -1.88 0.39 -1.53
C 1.82 1.32 -1.23
C -1.38 -0.96 0.37
O -0.35 -3.25 0.33
H 2.03 3.44 -0.82
H -1.23 -2.54 -1.36
H -2.35 -1.05 0.86
O -1.53 -1.78 -1.88
C -1.60 -0.69 -1.10
O 1.14 0.30 -0.64
H 2.40 1.05 -2.09
H 0.33 2.85 1.25
N 0.27 -1.34 1.59
C -0.45 -2.12 0.73
SMILES: O=C(O)[C@H]1C(=O)N[C@H]1c1ccco1